**Bond lengths and angles, calculated (gas phase, atoms numbered as in the SMILES, hydrogens last)**

**C=C[C@]1(N)N[C@H](C)C[C@H]1O**

bond: length (Å)
C1=C2: 1.332
C2-C3: 1.507
C3-N4: 1.460
C3-N5: 1.473
N5-C6: 1.476
C6-C7: 1.512
C6-C8: 1.525
C8-C9: 1.519
C9-O10: 1.406
C9-C3: 1.567

angle: value (degrees)
C1-C2-C3: 126.0
C2-C3-N4: 114.6
C2-C3-N5: 109.7
C2-C3-C9: 109.7
N4-C3-N5: 108.4
N4-C3-C9: 109.2
N5-C3-C9: 104.8
C3-N5-C6: 109.4
N5-C6-C7: 111.2
N5-C6-C8: 104.4
C7-C6-C8: 115.1
C6-C8-C9: 102.1
C8-C9-O10: 109.4
C8-C9-C3: 102.9

**N[C@H]1CCC[C@H](Cl)N1**

bond: length (Å)
N1-C2: 1.450
C2-C3: 1.522
C3-C4: 1.525
C4-C5: 1.522
C5-C6: 1.516
C6-Cl7: 1.874
C6-N8: 1.407
N8-C2: 1.457

angle: value (degrees)
N1-C2-C3: 115.6
N1-C2-N8: 106.1
C3-C2-N8: 108.6
C2-C3-C4: 111.1
C3-C4-C5: 110.0
C4-C5-C6: 111.3
C5-C6-Cl7: 107.6
C5-C6-N8: 111.9
Cl7-C6-N8: 112.6
C6-N8-C2: 116.5

**COC[C@H](c1ccc(C=O)nn1)S(C)(=O)=O**

bond: length (Å)
C1-O2: 1.412
O2-C3: 1.408
C3-C4: 1.518
C4-C5: 1.503
C5:C6: 1.399
C6:C7: 1.372
C7:C8: 1.396
C8-C9: 1.488
C9=O10: 1.208
C8:N11: 1.329
N11:N12: 1.329
C4-S13: 1.800
S13-C14: 1.763
S13=O15: 1.434
S13=O16: 1.433
N12:C5: 1.332

angle: value (degrees)
C1-O2-C3: 111.3
O2-C3-C4: 106.1
C3-C4-C5: 113.6
C3-C4-S13: 112.4
C5-C4-S13: 110.8
C4-C5-C6: 121.1
C4-C5-N12: 115.7
C6-C5-N12: 123.1
C5-C6-C7: 117.3
C6-C7-C8: 116.7
C7-C8-C9: 121.5
C7-C8-N11: 123.9
C9-C8-N11: 114.6
C8-C9-O10: 122.7